Conformers of NCCC=C=CCO (calculated, isolated molecules, atoms numbered as in the SMILES, hydrogens last, ±0.1 kcal/mol)

conformer	shape	energy above the lowest (kcal/mol)
1	H9-N1-C2-C3 -103°; N1-C2-C3-C4 -63°; C2-C3-C4-C5 -12°; C5-C6-C7-O8 -101°; C6-C7-O8-H19 63°; hydrogen bond O8-H···N1 2.04 Å	0.00
2	H9-N1-C2-C3 -67°; N1-C2-C3-C4 -73°; C2-C3-C4-C5 80°; C5-C6-C7-O8 79°; C6-C7-O8-H19 -56°; hydrogen bond O8-H···N1 2.00 Å	0.69
3	H9-N1-C2-C3 70°; N1-C2-C3-C4 64°; C2-C3-C4-C5 129°; C5-C6-C7-O8 119°; C6-C7-O8-H19 -56°	2.70
4	H9-N1-C2-C3 -177°; N1-C2-C3-C4 176°; C2-C3-C4-C5 114°; C5-C6-C7-O8 121°; C6-C7-O8-H19 -58°	2.92
5	H9-N1-C2-C3 -59°; N1-C2-C3-C4 178°; C2-C3-C4-C5 115°; C5-C6-C7-O8 124°; C6-C7-O8-H19 171°	4.16